## Reaction thermochemistry, calculated (isolated molecules, 298.15 K, from a machine-learned potential, ±0.05 eV)

reaction	type	heat of reaction (eV)
COc1occ([N+](=O)[O-])c1CCCC1CCCSCC1Cl + Cl = COc1occ([N+](=O)[O-])c1CCCC1CCCSCC1 + ClCl	reverse of the chlorination of a saturated carbon	1.313
COc1oc([N+](=O)[O-])c([N+](=O)[O-])c1CCCC1CCCSCC1 + O = COc1occ([N+](=O)[O-])c1CCCC1CCCSCC1 + O[N+](=O)[O-]	reverse of the nitration of the aromatic ring with nitric acid	0.788
COc1oc(Cl)c([N+](=O)[O-])c1CCCC1CCCSCC1 + Cl = COc1occ([N+](=O)[O-])c1CCCC1CCCSCC1 + ClCl	reverse of the chlorination of the aromatic ring	1.077
COc1occ([N+](=O)[O-])c1CCCC1CCCS(=O)CC1 + O = COc1occ([N+](=O)[O-])c1CCCC1CCCSCC1 + OO	reverse of the oxidation of the sulfur atom with hydrogen peroxide	2.292
COc1oncc1N + NNc1cc(NC(=O)O)ccc1C(N)=O = COc1oncc1NC(=O)Nc1ccc(C(N)=O)c(NN)c1 + O	reverse of the hydrolysis of the C(=O)-N bond	-0.068
NNc1cc(NC(=O)Nc2cnoc2OCCl)ccc1C(N)=O + Cl = COc1oncc1NC(=O)Nc1ccc(C(N)=O)c(NN)c1 + ClCl	reverse of the chlorination of a saturated carbon	1.212
COc1oncc1NC(=O)Nc1cc(NN)c(C(N)=O)c([N+](=O)[O-])c1 + O = COc1oncc1NC(=O)Nc1ccc(C(N)=O)c(NN)c1 + O[N+](=O)[O-]	reverse of the nitration of the aromatic ring with nitric acid	1.032
COc1oncc1NC(=O)Nc1cc(Cl)c(C(N)=O)c(NN)c1 + Cl = COc1oncc1NC(=O)Nc1ccc(C(N)=O)c(NN)c1 + ClCl	reverse of the chlorination of the aromatic ring	1.145
CN(C)c1nc(Br)sc1OCCl + Cl = COc1sc(Br)nc1N(C)C + ClCl	reverse of the chlorination of a saturated carbon	1.321
COc1sc(Br)nc1N(C)CCl + Cl = COc1sc(Br)nc1N(C)C + ClCl	reverse of the chlorination of a saturated carbon	1.458
COc1sc(Cl)nc1N(C)C + Br = COc1sc(Br)nc1N(C)C + Cl	reverse of the exchange of bromine for chlorine	-0.053
CP(C)C(=NO)c1[nH]c(C(=O)O)nc1Cl + Oc1ccccc1 = CP(C)C(=NO)c1[nH]c(C(=O)Oc2ccccc2)nc1Cl + O	reverse of the hydrolysis of the C(=O)-O bond	0.146
Cc1nc(Cl)c(C(=NO)P(C)C)[nH]1 + O=COc1ccccc1 = CP(C)C(=NO)c1[nH]c(C(=O)Oc2ccccc2)nc1Cl + C	reverse of the exchange of groups with methane	-0.256
CP(C)C(=NO)c1[nH]c(C(=O)Oc2cccc([N+](=O)[O-])c2)nc1Cl + O = CP(C)C(=NO)c1[nH]c(C(=O)Oc2ccccc2)nc1Cl + O[N+](=O)[O-]	reverse of the nitration of the aromatic ring with nitric acid	1.277
CP(C)C=NO + Cc1[nH]c(C(=O)Oc2ccccc2)nc1Cl = CP(C)C(=NO)c1[nH]c(C(=O)Oc2ccccc2)nc1Cl + C	reverse of the exchange of groups with methane	-0.289